**Bonds broken and formed (calculated, isolated molecules, 298.15 K, bond dissociation enthalpies in kJ/mol, machine-learned potential, ±2 kJ/mol)**

O=CCC=Cc1cccc(C2CC2)c1 + Br → O=CCC=CBr + c1ccc(C2CC2)cc1: ΔH 41.3 kJ/mol
  broken: C-C in O=CCC=Cc1cccc(C2CC2)c1 487.2, Br-H in Br 364.7
  formed: C-Br in O=CCC=CBr 340.3, C-H in c1ccc(C2CC2)cc1 470.3

C=CCNCOC + O → COO + C=CCNC: ΔH 271.0 kJ/mol
  broken: O-C in C=CCNCOC 346.6, O-H in O 496.4
  formed: O-O in COO 184.3, C-H in C=CCNC 387.7